Calculated heats of reaction (isolated molecules, 298.15 K, machine-learned potential, ±3 kJ/mol)

{"reaction": "CSN1CCC(N(C)C)CC1=O + ClCl = CSN1CCC(N(C)CCl)CC1=O + Cl", "type": "chlorination of a saturated carbon", "delta_h_kj_per_mol": -142.6, "delta_g_kj_per_mol": -139.9}
{"reaction": "CSN1CCC(N(C)C)CC1=O + ClCl = CSN1C(=O)CC(N(C)C)CC1Cl + Cl", "type": "chlorination of a saturated carbon", "delta_h_kj_per_mol": -137.6, "delta_g_kj_per_mol": -133.2}
{"reaction": "CSN1CCC(O)CC1=O = CSN1CCC=CC1=O + O", "type": "loss of water", "delta_h_kj_per_mol": 36.5, "delta_g_kj_per_mol": -10.8}
{"reaction": "CSN1CCC(O)CC1=O + ClCl = CSN1C(=O)CC(O)CC1Cl + Cl", "type": "chlorination of a saturated carbon", "delta_h_kj_per_mol": -133.3, "delta_g_kj_per_mol": -129.7}
{"reaction": "CSN1CCC(S(C)(=O)=O)CC1=O + ClCl = CSN1CC(Cl)C(S(C)(=O)=O)CC1=O + Cl", "type": "chlorination of a saturated carbon", "delta_h_kj_per_mol": -113.6, "delta_g_kj_per_mol": -112.2}
{"reaction": "CSN1CCC(S(C)(=O)=O)CC1=O + ClCl = CSN1CCC(S(C)(=O)=O)C(Cl)C1=O + Cl", "type": "chlorination of a saturated carbon", "delta_h_kj_per_mol": -99.7, "delta_g_kj_per_mol": -97.7}
{"reaction": "CSN1CCC(c2ccccc2)CC1=O + ClCl = CSN1CC(Cl)C(c2ccccc2)CC1=O + Cl", "type": "chlorination of a saturated carbon", "delta_h_kj_per_mol": -125.3, "delta_g_kj_per_mol": -122.7}
{"reaction": "CSN1CCC(c2ccccc2)CC1=O + O[N+](=O)[O-] = CSN1CCC(c2ccccc2[N+](=O)[O-])CC1=O + O", "type": "nitration of the aromatic ring with nitric acid", "delta_h_kj_per_mol": -114.6, "delta_g_kj_per_mol": -107.0}